## Computed reaction energies (isolated molecules, 298.15 K, from a machine-learned potential, ±0.7 kcal/mol)

reaction: reaction enthalpy (kcal/mol); Gibbs energy of reaction (kcal/mol)
- ONc1ccc[nH]1 + ClCl (chlorine) → ONc1[nH]ccc1Cl + Cl (hydrogen chloride): -27.8; -27.4
- O=Cc1cccc(OCS)c1 + OO (hydrogen peroxide) → O=C(O)c1cccc(OCS)c1 + O (water): -86.9; -85.5
- CC(C)c1ccncc1C(F)(F)F + ClCl (chlorine) → CC(C)c1ccnc(Cl)c1C(F)(F)F + Cl (hydrogen chloride): -23.3; -22.4